**Computed reaction energies (gas phase, 298.15 K, ±3 kJ/mol)**

| reaction | type | ΔH (kJ/mol) | ΔG (kJ/mol) |
| --- | --- | --- | --- |
| C#CC1CC(=O)N(OC)C1 + chlorine, ClCl ⇌ C#CC1CC(=O)N(OCCl)C1 + hydrogen chloride, Cl | chlorination of a saturated carbon | -132 | -129 |
| C#CC1CC(=O)N(OC)C1 + hydrogen, [H][H] ⇌ C=CC1CC(=O)N(OC)C1 | hydrogenation of the C#C bond to C=C | -173 | -136 |